# Calculated conformers of C#Cc1c(C)nnn1CN[C@H]1CNC[C@H]2N[C@@H](OC)CCC[C@@H]21 (gas phase, atoms numbered as in the SMILES, hydrogens last, ±0.1 kcal/mol)

conformer	shape	relative energy (kcal/mol)
1	N7-N8-C9-N10 -71°; N8-C9-N10-C11 -59°; C9-N10-C11-C12 128°; N16-C17-O18-C19 -173°; N10 on C11 equatorial; N16 on C15 equatorial; C22 on C23 equatorial	0.00
2	N7-N8-C9-N10 -108°; N8-C9-N10-C11 55°; C9-N10-C11-C12 75°; N16-C17-O18-C19 -159°; N10 on C11 equatorial; N16 on C15 equatorial; C22 on C23 equatorial	0.31
3	N7-N8-C9-N10 -105°; N8-C9-N10-C11 77°; C9-N10-C11-C12 88°; N16-C17-O18-C19 -172°; N10 on C11 equatorial; N16 on C15 equatorial; C22 on C23 equatorial	0.78
4	N7-N8-C9-N10 -104°; N8-C9-N10-C11 79°; C9-N10-C11-C12 88°; N16-C17-O18-C19 -172°; N10 on C11 equatorial; N16 on C15 equatorial; C22 on C23 equatorial	0.81
5	N7-N8-C9-N10 -69°; N8-C9-N10-C11 -73°; C9-N10-C11-C12 -63°; N16-C17-O18-C19 -161°; N10 on C11 equatorial; N16 on C15 equatorial; C22 on C23 equatorial	1.11